## Isomers of C8H7NO, calculated (gas phase, 298.15 K, ±0.5 kcal/mol)

| isomer | ΔH relative to the lowest isomer listed (kcal/mol) |
| --- | --- |
| C#CC/C=C/C(=O)CC#N | 64.7 |
| C#Cc1cc(CO)ccn1 | 50.6 |
| C#CCc1ccnc(O)c1 | 38.3 |
| O=C=CCc1ccncc1 | 27.7 |
| C=Cc1ccncc1C=O | 24.9 |
| Oc1cc2ccccc2[nH]1 | 0.0 |